Calculated positions (Å), a relaxed molecule. Atoms in the order of the SMILES, hydrogens last

atom x y z
C1 3.604 1.292 0.788
C2 2.302 1.388 0.053
O3 2.016 2.231 -0.758
O4 1.472 0.392 0.422
C5 0.187 0.374 -0.230
C6 -0.739 1.362 0.473
C7 -2.100 1.472 -0.193
O8 -2.005 1.763 -1.580
C9 -0.331 -1.033 -0.171
C10 -1.125 -1.528 -1.201
C11 -1.641 -2.814 -1.094
N12 -1.419 -3.620 -0.054
C13 -0.652 -3.136 0.927
C14 -0.092 -1.864 0.920
H15 4.251 2.107 0.483
H16 3.424 1.335 1.859
H17 4.077 0.336 0.571
H18 0.321 0.677 -1.266
H19 -0.251 2.339 0.473
H20 -0.868 1.050 1.512
H21 -2.698 2.227 0.324
H22 -2.635 0.527 -0.130
H23 -1.545 2.599 -1.683
H24 -1.343 -0.919 -2.068
H25 -2.260 -3.217 -1.884
H26 -0.476 -3.801 1.763
H27 0.527 -1.535 1.741

Bonds of each atom but hydrogen, with their lengths:
C1: C2 1.498, H15 1.084, H16 1.087, H17 1.088
C2: C1 1.498, O3 1.204, O4 1.348
O3: C2 1.204
O4: C2 1.348, C5 1.441
C5: O4 1.441, C6 1.526, C9 1.500, H18 1.088
C6: C5 1.526, C7 1.519, H19 1.092, H20 1.092
C7: C6 1.519, O8 1.420, H21 1.093, H22 1.088
O8: C7 1.420, H23 0.960
C9: C5 1.500, C10 1.392, C14 1.392
C10: C9 1.392, C11 1.390, H24 1.082
C11: C10 1.390, N12 1.334, H25 1.082
N12: C11 1.334, C13 1.336
C13: N12 1.336, C14 1.390, H26 1.083
C14: C9 1.392, C13 1.390, H27 1.080

Double bond: C2=O3
Aromatic bonds: C9:C10, C9:C14, C10:C11, C11:N12, N12:C13, C13:C14

SMILES: CC(=O)O[C@H](CCO)c1ccncc1